# Reaction enthalpies from bond strengths (calculated, isolated molecules, 298.15 K, bond dissociation enthalpies in kcal/mol, ±0.6 kcal/mol)

C#CC1CCCC(OC)C1 + Br → COC1CCCC(Br)C1 + C#C; broken C-C in C#CC1CCCC(OC)C1 124.3, Br-H in Br 87.2; formed C-Br in COC1CCCC(Br)C1 72.1, C-H in C#C 133.2; ΔH 211.5 - 205.3 = 6.2 kcal/mol

C#CC1CCCC(c2ccccc2)C1 + Br → C#CBr + c1ccc(C2CCCCC2)cc1; broken C-C in C#CC1CCCC(c2ccccc2)C1 124.4, Br-H in Br 87.2; formed C-Br in C#CBr 95.3, C-H in c1ccc(C2CCCCC2)cc1 98.9; ΔH 211.6 - 194.2 = 17.4 kcal/mol